# Bonds broken and formed, calculated (isolated molecules, 298.15 K, bond dissociation enthalpies in kJ/mol, ±2 kJ/mol)

O=[N+]([O-])c1ccnc(CO)c1 + hydrogen fluoride (F) → O=[N+]([O-])c1ccnc(CF)c1 + water (O): ΔH 5.5 kJ/mol
  broken: C-O in O=[N+]([O-])c1ccnc(CO)c1 351.1, F-H in hydrogen fluoride (F) 570.3
  formed: C-F in O=[N+]([O-])c1ccnc(CF)c1 419.5, O-H in water (O) 496.4